Heats of reaction, calculated (gas phase, 298.15 K, machine-learned potential, ±3 kJ/mol)

reaction	type	ΔH (kJ/mol)	ΔG (kJ/mol)
NCCOc1ccccc1 + chlorine, ClCl = NCC(Cl)Oc1ccccc1 + hydrogen chloride, Cl	chlorination of a saturated carbon	-137.9	-134.0
NCCOc1ccccc1 + chlorine, ClCl = NC(Cl)COc1ccccc1 + hydrogen chloride, Cl	chlorination of a saturated carbon	-142.5	-138.5
NCCOc1ccccc1 + chlorine, ClCl = NCCOc1cccc(Cl)c1 + hydrogen chloride, Cl	chlorination of the aromatic ring	-123.8	-121.9
NCCOc1ccccc1 + nitric acid, O[N+](=O)[O-] = NCCOc1ccccc1[N+](=O)[O-] + water, O	nitration of the aromatic ring with nitric acid	-107.9	-102.0
NCCOc1ccccc1 + chlorine, ClCl = NCCOc1ccc(Cl)cc1 + hydrogen chloride, Cl	chlorination of the aromatic ring	-121.6	-119.2
NCCOc1ccccc1 + nitric acid, O[N+](=O)[O-] = NCCOc1cccc([N+](=O)[O-])c1 + water, O	nitration of the aromatic ring with nitric acid	-129.7	-123.9
NCCOc1ccccc1 + methane, C = ethylamine, CCN + anisole, COc1ccccc1	exchange of groups with methane	26.4	17.8
NCCOc1ccccc1 + methane, C = CCOc1ccccc1 + methylamine, CN	exchange of groups with methane	20.5	11.9